# Bonds broken and formed (calculated, isolated molecules, 298.15 K, bond dissociation enthalpies in kJ/mol, from a machine-learned potential, ±2 kJ/mol)

C#CCCCO[N+](=O)[O-] + water (O) -> hydroxyacetylene (C#CO) + CCCO[N+](=O)[O-]; broken C-C in C#CCCCO[N+](=O)[O-] 526.0, O-H in water (O) 496.4; formed C-O in hydroxyacetylene (C#CO) 512.3, C-H in CCCO[N+](=O)[O-] 426.8; ΔH 1022.4 - 939.1 = 83.3 kJ/mol